# Deprotonation enthalpies, computed (gas phase, 298.15 K, ±0.02 eV)

## CSCC(=O)c1cccc(Br)c1

| ion formed | atom | deprotonation enthalpy (eV) |
| --- | --- | --- |
| CS[CH-]C(=O)c1cccc(Br)c1 | C | 15.032 |

## C#CC1CCCCC1C(=O)O

| ion formed | atom | deprotonation enthalpy (eV) |
| --- | --- | --- |
| C#CC1CCCCC1C(=O)[O-] | O | 14.720 |
| [C-]#CC1CCCCC1C(=O)O | C | 15.676 |
| C#CC1CCCC[C-]1C(=O)O | C | 15.785 |